Calculated interaction energies (gas phase, molecules kept rigid in the shapes that they have in contact, zero with the same shapes far apart, from a machine-learned potential, ±0.1 kcal/mol)

FC[C@@H]1CCN1 and uracil (O=c1cc[nH]c(=O)[nH]1), N···H

distance (Å)  interaction energy (kcal/mol)
1.42          -4.6
1.62          -11.2
1.82          -12.6
2.02          -11.8
2.22          -10.3
2.52          -7.7
2.82          -5.5
3.32          -3.1
3.82          -1.8
4.82          -0.7
5.82          -0.3
7.82          0.0

O=CC[C@@H](O)Br and OC=O, O···H

distance (Å)  interaction energy (kcal/mol)
1.39          -4.0
1.59          -10.2
1.79          -11.5
1.99          -10.8
2.19          -9.4
2.49          -7.3
2.79          -5.5
3.29          -3.4
3.79          -2.2
4.79          -1.0
5.79          -0.6
7.79          -0.2

O=[N+]([O-])C[P@@H]Cl and hydrogen sulfide (S), P···S

distance (Å)  interaction energy (kcal/mol)
3.10          -3.3
3.30          -4.6
3.50          -4.9
3.70          -4.7
3.90          -4.2
4.20          -3.4
4.50          -2.6
5.00          -1.7
5.50          -1.0
6.50          -0.5
7.50          -0.2
9.50          -0.1

pyrrole (c1cc[nH]c1) and neopentane (CC(C)(C)C), C···C

distance (Å)  interaction energy (kcal/mol)
3.48          -1.4
3.68          -2.6
3.88          -2.9
4.08          -2.8
4.28          -2.4
4.58          -1.9
4.88          -1.4
5.38          -0.8
5.88          -0.5
6.88          -0.2
7.88          -0.1
9.88          0.0

C/N=C/CSC and N-methylacetamide (CNC(C)=O), N···H

distance (Å)  interaction energy (kcal/mol)
1.64          -4.1
1.84          -7.7
2.04          -8.5
2.24          -8.0
2.44          -7.1
2.74          -5.5
3.04          -4.2
3.54          -2.6
4.04          -1.6
5.04          -0.6
6.04          -0.3
8.04          -0.1

O=CCOC=O and ammonia (N), C···N

distance (Å)  interaction energy (kcal/mol)
2.56          -4.1
2.76          -5.9
2.96          -6.3
3.16          -6.1
3.36          -5.5
3.66          -4.4
3.96          -3.4
4.46          -2.1
4.96          -1.3
5.96          -0.6
6.96          -0.3
8.96          -0.1